A distorted molecule: computed positions (Å) and forces (kcal/mol/Å, ±0.2); atoms in the order of the SMILES, hydrogens last

## N#CC[C@H]1C[C@@H]1/C=C/OC(F)(F)F

Energy above the relaxed shape: 65.8 kcal/mol

atom x y z Fx Fy Fz
N1 -2.879 -3.140 1.168 -30.9 -54.2 -34.8
C2 -2.288 -2.338 1.704 13.6 56.6 38.3
C3 -1.673 -1.194 2.364 3.4 -41.8 -35.8
C4 -0.607 -0.639 1.559 73.6 133.3 19.3
C5 0.282 -1.279 0.600 50.7 -120.6 9.3
C6 -0.702 -0.357 0.047 0.1 12.6 17.9
C7 -0.336 0.934 -0.557 68.9 -46.6 -14.7
C8 0.859 1.068 -1.181 -17.4 4.3 28.5
O9 1.239 2.310 -1.694 -99.1 -25.5 134.1
C10 2.115 2.232 -2.541 64.4 134.7 -130.5
F11 3.373 1.925 -2.122 -40.1 -23.6 -29.7
F12 1.566 1.692 -3.663 53.1 -31.6 7.8
F13 2.211 3.618 -2.944 22.8 -41.7 4.2
H14 -2.326 -0.500 2.739 -54.9 45.8 -6.9
H15 -1.336 -1.466 3.286 39.3 -37.6 56.5
H16 -0.002 0.285 2.128 -42.9 -55.5 -31.2
H17 0.094 -2.488 0.579 10.6 71.2 -13.9
H18 1.402 -1.074 0.637 -41.7 -1.3 -2.7
H19 -1.579 -0.774 -0.349 -22.8 -16.6 -16.4
H20 -1.057 1.663 -0.512 -28.6 44.1 -4.4
H21 1.717 0.385 -1.226 -21.8 -5.9 5.3